## Proton affinities of COCOC(=O)C(N)C(C)(C)C, computed (gas phase, 298.15 K, machine-learned potential, ±0.5 kcal/mol)

ion formed: atom | proton affinity (kcal/mol)
COCOC(=O)C([NH3+])C(C)(C)C: N | 223.1
COCOC(=[OH+])C(N)C(C)(C)C: O | 204.8